Calculated geometry (gas phase, Å, at the energy minimum):

**COC(=O)C1(S[C@@H]2C[C@@H]3CCN[C@H]32)CCC1, C12H19NO2S**

35
C12H19NO2S
C 3.17 1.98 1.04
O 2.74 0.63 1.21
C 1.41 0.46 1.23
O 0.63 1.38 1.19
C 1.03 -1.00 1.28
S 1.18 -1.66 -0.41
C -0.45 -1.25 -1.05
C -0.60 -1.32 -2.61
C -1.67 -0.21 -2.41
C -2.12 1.12 -2.97
C -2.52 1.81 -1.61
N -1.84 1.06 -0.49
C -0.91 0.22 -1.20
C 1.78 -1.78 2.39
C 0.58 -1.49 3.31
C -0.28 -1.24 2.05
H 2.82 2.37 0.09
H 2.78 2.60 1.84
H 4.25 1.95 1.07
H -1.21 -1.86 -0.57
H -0.91 -2.26 -3.05
H 0.31 -0.95 -3.10
H -2.56 -0.73 -2.04
H -1.30 1.65 -3.45
H -2.97 1.09 -3.66
H -2.24 2.86 -1.61
H -3.60 1.75 -1.47
H -1.36 1.70 0.13
H -0.01 0.77 -1.53
H 1.84 -2.83 2.12
H 2.77 -1.41 2.67
H 0.73 -0.57 3.88
H 0.26 -2.28 3.98
H -0.99 -0.42 2.05
H -0.75 -2.16 1.71

Rotational constants (GHz): 0.748, 0.341, 0.308

**COC(=O)C1(SCC(=O)[C@@H]2CC[C@@H]3CNCC[C@@H]3C2)CCC1, C17H27NO3S**

49
C17H27NO3S
C 3.07 3.51 -0.74
O 1.97 3.45 -1.67
C 0.93 2.73 -1.24
O 0.88 2.21 -0.15
C -0.15 2.60 -2.29
S 0.21 1.11 -3.26
C 0.10 -0.18 -2.01
C -1.32 -0.56 -1.58
O -2.29 -0.27 -2.23
C -1.44 -1.31 -0.27
C -1.45 -0.30 0.88
C -1.64 -1.01 2.22
C -0.61 -2.11 2.46
C 0.78 -1.54 2.77
N 1.80 -2.57 3.00
C 1.87 -3.50 1.89
C 0.53 -4.14 1.53
C -0.55 -3.09 1.29
C -0.35 -2.36 -0.04
C -1.57 2.81 -1.69
C -1.47 4.28 -2.16
C -0.37 3.86 -3.15
H 3.82 4.13 -1.22
H 2.75 3.93 0.20
H 3.46 2.51 -0.57
H 0.56 -1.06 -2.45
H 0.69 0.09 -1.14
H -2.42 -1.80 -0.30
H -2.26 0.42 0.73
H -0.52 0.28 0.88
H -1.61 -0.28 3.03
H -2.64 -1.46 2.23
H -0.92 -2.67 3.35
H 0.73 -0.90 3.65
H 1.13 -0.91 1.95
H 1.56 -3.08 3.85
H 2.60 -4.28 2.13
H 2.27 -2.96 1.03
H 0.22 -4.78 2.36
H 0.64 -4.78 0.65
H -1.52 -3.60 1.23
H -0.36 -3.10 -0.86
H 0.63 -1.89 -0.06
H -2.30 2.24 -2.26
H -1.68 2.60 -0.63
H -1.08 4.92 -1.37
H -2.37 4.73 -2.57
H 0.48 4.51 -3.30
H -0.80 3.57 -4.11

Rotational constants (GHz): 0.445, 0.151, 0.136

**COC(=O)C1(SCC(=O)[C@@H]2CC[C@H]3CNCC[C@@H]3C2)CCC1, C17H27NO3S**

49
C17H27NO3S
C 2.80 0.74 0.13
O 2.28 0.41 -1.17
C 2.82 1.14 -2.17
O 3.72 1.92 -2.02
C 2.14 0.84 -3.49
S 0.60 1.79 -3.61
C -0.45 0.91 -2.45
C -0.38 1.35 -1.00
O -0.04 2.47 -0.68
C -0.80 0.31 0.02
C -2.21 -0.22 -0.26
C -2.62 -1.27 0.77
C -2.51 -0.74 2.19
C -2.90 -1.78 3.23
N -2.80 -1.20 4.56
C -1.44 -0.80 4.88
C -0.99 0.28 3.90
C -1.10 -0.22 2.46
C -0.70 0.84 1.45
C 2.10 -0.67 -3.85
C 3.40 -0.45 -4.67
C 3.09 1.07 -4.68
H 3.88 0.63 0.13
H 2.34 0.03 0.81
H 2.53 1.76 0.38
H -0.26 -0.17 -2.54
H -1.47 1.08 -2.80
H -0.10 -0.53 -0.10
H -2.27 -0.64 -1.27
H -2.92 0.62 -0.22
H -3.63 -1.61 0.57
H -1.96 -2.14 0.66
H -3.20 0.11 2.30
H -2.24 -2.65 3.10
H -3.92 -2.11 3.06
H -3.13 -1.87 5.25
H -0.74 -1.65 4.82
H -1.42 -0.42 5.90
H 0.03 0.58 4.12
H -1.63 1.16 4.03
H -0.42 -1.08 2.35
H -1.36 1.71 1.55
H 0.30 1.21 1.65
H 2.13 -1.37 -3.02
H 1.25 -0.88 -4.49
H 3.46 -0.95 -5.63
H 4.29 -0.67 -4.08
H 3.91 1.76 -4.50
H 2.54 1.36 -5.57

Rotational constants (GHz): 0.611, 0.120, 0.114

**COC(=O)C1(SCC(=O)[C@@H]2CC[C@H]3CNCC[C@H]3C2)CCC1, C17H27NO3S**

49
C17H27NO3S
C -1.95 -0.51 2.81
O -0.78 -1.30 2.57
C 0.38 -0.65 2.66
O 0.48 0.53 2.93
C 1.53 -1.57 2.38
S 1.76 -1.76 0.59
C 0.29 -2.68 0.08
C -0.99 -1.91 -0.20
O -2.05 -2.48 -0.06
C -0.90 -0.49 -0.71
C -2.27 0.15 -0.87
C -2.14 1.59 -1.36
C -1.37 1.66 -2.68
C -1.20 3.10 -3.17
N -0.24 3.90 -2.41
C 1.06 3.23 -2.33
C 0.98 1.81 -1.78
C -0.01 0.97 -2.58
C -0.14 -0.45 -2.04
C 2.90 -1.17 2.98
C 3.11 -2.65 3.37
C 1.60 -2.90 3.16
H -2.79 -1.14 2.51
H -1.92 0.40 2.23
H -2.01 -0.26 3.87
H 0.06 -3.47 0.79
H 0.58 -3.16 -0.86
H -0.31 0.07 0.03
H -2.82 0.11 0.07
H -2.85 -0.43 -1.58
H -3.12 2.04 -1.49
H -1.62 2.18 -0.59
H -1.97 1.12 -3.43
H -0.85 3.08 -4.21
H -2.16 3.62 -3.17
H -0.60 4.06 -1.48
H 1.72 3.85 -1.73
H 1.47 3.21 -3.34
H 0.69 1.86 -0.72
H 1.97 1.35 -1.81
H 0.40 0.90 -3.60
H 0.85 -0.89 -1.93
H -0.69 -1.06 -2.76
H 2.74 -0.52 3.84
H 3.61 -0.71 2.31
H 3.71 -3.18 2.63
H 3.51 -2.85 4.36
H 1.04 -2.82 4.10
H 1.30 -3.80 2.64

Rotational constants (GHz): 0.449, 0.166, 0.154

**COC(=O)[C@@]1([N+](=O)[O-])C[C@H](C(N)=O)CS[C@@H]1CN, C9H15N3O5S**

33
C9H15N3O5S
C -3.88 0.65 0.64
O -2.52 0.40 1.03
C -1.81 -0.28 0.15
O -2.23 -0.71 -0.89
C -0.36 -0.51 0.63
N -0.51 -1.58 1.73
O -0.41 -2.75 1.40
O -0.76 -1.19 2.86
C 0.48 -1.08 -0.50
C 0.67 -0.10 -1.66
C 1.57 -0.78 -2.68
N 0.92 -1.44 -3.67
O 2.79 -0.75 -2.60
C 1.29 1.22 -1.23
S 0.26 2.06 -0.00
C 0.23 0.75 1.26
C 1.61 0.55 1.91
N 2.09 1.69 2.66
H -4.32 1.20 1.46
H -4.40 -0.29 0.48
H -3.90 1.24 -0.27
H 0.00 -1.99 -0.86
H 1.46 -1.36 -0.10
H -0.30 0.09 -2.11
H -0.08 -1.53 -3.67
H 1.46 -2.00 -4.31
H 1.35 1.91 -2.07
H 2.30 1.07 -0.86
H -0.46 1.12 2.02
H 1.55 -0.30 2.59
H 2.35 0.30 1.16
H 1.48 1.88 3.45
H 2.08 2.52 2.08

Rotational constants (GHz): 0.461, 0.331, 0.286

**COC(=O)[C@@]1([N+](=O)[O-])C[C@H](C(N)=O)CS[C@H]1CN, C9H15N3O5S**

33
C9H15N3O5S
C 3.37 1.49 0.58
O 2.24 0.64 0.85
C 1.09 1.09 0.37
O 0.97 2.10 -0.28
C -0.08 0.19 0.75
N -0.34 0.45 2.24
O -1.09 -0.33 2.81
O 0.17 1.43 2.73
C -1.36 0.65 0.05
C -1.32 0.45 -1.47
C -2.64 0.95 -2.04
N -2.64 2.27 -2.38
O -3.61 0.24 -2.16
C -1.11 -1.01 -1.85
S 0.47 -1.61 -1.21
C 0.14 -1.31 0.54
C 1.22 -2.00 1.37
N 0.93 -3.44 1.39
H 4.22 0.98 1.01
H 3.22 2.46 1.04
H 3.50 1.61 -0.49
H -2.20 0.08 0.46
H -1.52 1.71 0.27
H -0.50 1.05 -1.88
H -1.85 2.85 -2.22
H -3.51 2.69 -2.67
H -1.07 -1.12 -2.93
H -1.92 -1.62 -1.48
H -0.81 -1.81 0.79
H 2.21 -1.75 0.97
H 1.18 -1.64 2.39
H 1.58 -3.91 2.00
H 1.05 -3.83 0.46

Rotational constants (GHz): 0.495, 0.314, 0.277